A distorted molecule, computed positions (Å), relaxed positions (Å), forces (eV/Å, ±0.009) and work on the way back, half of force times distance (eV). Atoms in the order of the SMILES, hydrogens last

COc1ccc(C(=O)CC(=O)CCO)cc1

C1: at (4.707, -1.836, 0.864); relaxed (4.652, -1.843, 0.816); force (-0.733, -2.616, -2.723); work (0.095)
O2: at (3.481, -2.612, 0.955); relaxed (3.471, -2.604, 1.003); force (-0.391, 1.522, 0.596); work (0.022)
C3: at (2.255, -1.862, 1.019); relaxed (2.297, -1.936, 0.994); force (3.923, -6.180, -0.047); work (0.312)
C4: at (2.154, -0.599, 0.801); relaxed (2.176, -0.562, 0.813); force (0.371, 6.793, -1.035); work (0.124)
C5: at (0.917, 0.067, 0.815); relaxed (0.912, 0.022, 0.833); force (-0.070, -3.963, 0.936); work (0.098)
C6: at (-0.205, -0.719, 1.058); relaxed (-0.231, -0.751, 1.022); force (-1.698, -0.866, -0.149); work (0.039)
C7: at (-1.620, -0.155, 1.019); relaxed (-1.594, -0.174, 1.028); force (2.729, 0.449, -0.010); work (0.031)
O8: at (-2.572, -0.872, 1.038); relaxed (-2.586, -0.876, 1.061); force (-1.212, -0.345, -0.002); work (0.009)
C9: at (-1.700, 1.388, 0.926); relaxed (-1.750, 1.342, 0.957); force (-3.422, -2.385, 2.012); work (0.172)
C10: at (-1.657, 1.794, -0.444); relaxed (-1.667, 1.806, -0.486); force (-3.732, 0.135, -2.747); work (0.077)
O11: at (-0.764, 2.378, -0.940); relaxed (-0.681, 2.377, -0.906); force (3.647, 1.628, -0.706); work (0.139)
C12: at (-2.891, 1.556, -1.376); relaxed (-2.861, 1.509, -1.357); force (2.745, -0.365, 0.162); work (0.051)
C13: at (-2.612, 1.791, -2.863); relaxed (-2.589, 1.764, -2.828); force (2.292, -0.987, 2.059); work (0.076)
O14: at (-2.360, 3.134, -3.048); relaxed (-2.344, 3.130, -3.097); force (-2.506, 0.634, -2.279); work (0.035)
C15: at (-0.123, -2.139, 1.227); relaxed (-0.093, -2.137, 1.191); force (3.209, 0.453, -0.588); work (0.059)
C16: at (1.207, -2.703, 1.180); relaxed (1.153, -2.724, 1.182); force (-4.920, -1.851, 1.322); work (0.154)
H17: at (5.545, -2.573, 0.843); relaxed (5.471, -2.551, 0.862); force (-0.818, 0.577, 0.105); work (0.038)
H18: at (4.667, -1.324, -0.103); relaxed (4.650, -1.349, -0.157); force (0.376, 0.135, 0.209); work (-0.011)
H19: at (4.820, -1.171, 1.634); relaxed (4.766, -1.099, 1.605); force (0.184, 1.636, 2.038); work (0.024)
H20: at (3.031, 0.039, 0.600); relaxed (3.042, 0.060, 0.655); force (-0.412, -0.593, 0.187); work (-0.003)
H21: at (0.838, 1.073, 0.724); relaxed (0.833, 1.089, 0.673); force (-0.017, 2.776, -0.520); work (0.036)
H22: at (-2.749, 1.507, 1.383); relaxed (-2.738, 1.567, 1.352); force (1.562, 0.522, -0.696); work (0.035)
H23: at (-0.936, 1.820, 1.488); relaxed (-0.984, 1.857, 1.533); force (1.041, 0.855, 0.985); work (0.013)
H24: at (-3.122, 0.564, -1.219); relaxed (-3.174, 0.478, -1.175); force (-0.983, -2.412, 0.285); work (0.136)
H25: at (-3.668, 2.126, -1.002); relaxed (-3.683, 2.143, -1.011); force (-1.710, 1.303, 0.535); work (0.021)
H26: at (-3.466, 1.446, -3.379); relaxed (-3.460, 1.484, -3.416); force (-0.745, 0.038, -0.997); work (0.017)
H27: at (-1.689, 1.175, -3.154); relaxed (-1.748, 1.147, -3.157); force (-1.318, 0.550, 0.197); work (0.031)
H28: at (-1.576, 3.330, -2.619); relaxed (-1.529, 3.347, -2.635); force (2.270, 0.476, 1.299); work (0.047)
H29: at (-0.975, -2.792, 1.314); relaxed (-0.984, -2.731, 1.328); force (-0.180, 0.284, 0.134); work (0.010)
H30: at (1.259, -3.822, 1.393); relaxed (1.276, -3.789, 1.317); force (0.516, 1.797, -0.563); work (0.055)

Sum of the work: 1.940 eV. Energy above the relaxed shape: 1.917 eV